## Tautomeric equilibria, computed (isolated molecules, 298.15 K, ±0.03 eV)

| tautomer A | tautomer B | ΔH (A to B) (eV) | ΔG (A to B) (eV) | B at equilibrium (%) |
| --- | --- | --- | --- | --- |
| CC(=O)Oc1cc2cccc(Br)c2[nH]1 | C=C(O)Oc1cc2cccc(Br)c2[nH]1 | 1.143 | 1.161 | <1 |
| CC(=O)Oc1cc2cccc(C#N)c2[nH]1 | C=C(O)Oc1cc2cccc(C#N)c2[nH]1 | 1.149 | 1.164 | <1 |
| CC(=O)Oc1cc2cccc(C(C)(C)C)c2[nH]1 | C=C(O)Oc1cc2cccc(C(C)(C)C)c2[nH]1 | 1.157 | 1.177 | <1 |
| CC(=O)Oc1cc2cccc(C(N)=O)c2[nH]1 | C=C(O)Oc1cc2cccc(C(N)=O)c2[nH]1 | 1.110 | 1.135 | <1 |
| CC(=O)Oc1cc2cccc(C(N)=O)c2[nH]1 | C=C(O)OC1=CC2=CC=CC(C(N)=O)C2=N1 | 2.522 | 2.552 | <1 |
| CC(=O)Oc1cc2cccc(C(N)=O)c2[nH]1 | CC(=O)OC1=CC2=CC=CC(C(N)=O)C2=N1 | 1.464 | 1.459 | <1 |
| CC(=O)Oc1cc2cccc(C)c2[nH]1 | C=C(O)Oc1cc2cccc(C)c2[nH]1 | 1.148 | 1.167 | <1 |
| CC(=O)Oc1cc2cccc(C=O)c2[nH]1 | C=C(O)OC1=Cc2cccc(=CO)c2=N1 | 1.963 | 2.019 | <1 |
| CC(=O)Oc1cc2cccc(C=O)c2[nH]1 | C=C(O)Oc1cc2cccc(C=O)c2[nH]1 | 1.120 | 1.145 | <1 |
| CC(=O)Oc1cc2cccc(C=O)c2[nH]1 | CC(=O)OC1=Cc2cccc(=CO)c2=N1 | 0.857 | 0.878 | <1 |
| CC(=O)Oc1cc2cccc(C=O)c2[nH]1 | C=C(O)OC1=CC2=CC=CC(C=O)C2=N1 | 2.731 | 2.728 | <1 |
| CC(=O)Oc1cc2cccc(CN)c2[nH]1 | C=C(O)Oc1cc2cccc(CN)c2[nH]1 | 1.109 | 1.135 | <1 |
| CC(=O)Oc1cc2cccc(CO)c2[nH]1 | C=C(O)Oc1cc2cccc(CO)c2[nH]1 | 1.122 | 1.140 | <1 |